Calculated proton affinities of Cc1ccncc1CN (gas phase, 298.15 K, ±2 kJ/mol):

ion formed: atom, proton affinity (kJ/mol)
- Cc1cc[nH+]cc1CN: N, 971
- Cc1ccncc1C[NH3+]: N, 905